Enthalpies of isomers (calculated, gas phase, 298.15 K)

**C12H18ClN (±3 kJ/mol)**

isomer,ΔH relative to the lowest isomer listed (kJ/mol)
CC(C)(C)CC[C@@H](Cl)c1ccncc1,9.3
CC(C)(C)[C@@H](N)Cc1ccc(Cl)cc1,0.0

**C9H8FNO (±0.9 kJ/mol)**

isomer,ΔH relative to the lowest isomer listed (kJ/mol)
O=C/C=N\Cc1ccc(F)cc1,26.0
O=C/C=N/Cc1ccc(F)cc1,0.0